**Reaction enthalpies from bond strengths, computed (isolated molecules, 298.15 K, bond dissociation enthalpies in kJ/mol, from a machine-learned potential, ±2 kJ/mol)**

CC(CCl)[N+](=O)[O-] + BrBr (bromine) -> ClCBr + CC(Br)[N+](=O)[O-]; broken C-C in CC(CCl)[N+](=O)[O-] 349.7, Br-Br in BrBr (bromine) 192.5; formed C-Br in ClCBr 270.5, C-Br in CC(Br)[N+](=O)[O-] 256.9; ΔH 542.2 - 527.4 = 14.8 kJ/mol

C[SiH2]c1ccco1 + BrBr (bromine) -> C[SiH2]Br + Brc1ccco1 (2-bromofuran); broken Si-C in C[SiH2]c1ccco1 458.2, Br-Br in BrBr (bromine) 192.5; formed Si-Br in C[SiH2]Br 403.3, C-Br in Brc1ccco1 (2-bromofuran) 359.6; ΔH 650.7 - 762.9 = -112.2 kJ/mol

CN1CCOC(S)C1 + Cl (hydrogen chloride) -> CN1CC(S)OC(Cl)C1 + [H][H] (hydrogen); broken C-H in CN1CCOC(S)C1 407.8, Cl-H in Cl (hydrogen chloride) 431.1; formed C-Cl in CN1CC(S)OC(Cl)C1 346.1, H-H in [H][H] (hydrogen) 435.4; ΔH 838.9 - 781.5 = 57.4 kJ/mol

CS(=O)C=CC=CC=O + [H][H] (hydrogen) -> C=CS(C)=O + C=CC=O (acrolein); broken C-C in CS(=O)C=CC=CC=O 490.9, H-H in [H][H] (hydrogen) 435.4; formed C-H in C=CS(C)=O 462.9, C-H in C=CC=O (acrolein) 468.3; ΔH 926.3 - 931.2 = -4.9 kJ/mol

ClCN1C=CCC1 + N (ammonia) -> NN1C=CCC1 + CCl (chloromethane); broken N-C in ClCN1C=CCC1 286.7, N-H in N (ammonia) 448.6; formed N-N in NN1C=CCC1 200.6, C-H in CCl (chloromethane) 414.8; ΔH 735.3 - 615.4 = 119.9 kJ/mol

CCC(Cl)CC(=O)O + Cl (hydrogen chloride) -> CCC(Cl)(Cl)CC(=O)O + [H][H] (hydrogen); broken C-H in CCC(Cl)CC(=O)O 409.6, Cl-H in Cl (hydrogen chloride) 431.1; formed C-Cl in CCC(Cl)(Cl)CC(=O)O 329.7, H-H in [H][H] (hydrogen) 435.4; ΔH 840.7 - 765.1 = 75.6 kJ/mol